Calculated conformers (gas phase, atoms numbered as in the SMILES, hydrogens last, from a machine-learned potential, ±0.4 kJ/mol):

CCC(=O)N(C)Cc1ccncc1:

{"conformer": "1", "shape": "C1-C2-C3-O4 -1°; C2-C3-N5-C6 13°; C3-N5-C7-C8 -92°; N5-C7-C8-C9 75°", "energy_above_the_lowest_kj_per_mol": 0.00}
{"conformer": "2", "shape": "C1-C2-C3-O4 6°; C2-C3-N5-C6 -8°; C3-N5-C7-C8 100°; N5-C7-C8-C9 123°", "energy_above_the_lowest_kj_per_mol": 0.12}
{"conformer": "3", "shape": "C1-C2-C3-O4 1°; C2-C3-N5-C6 176°; C3-N5-C7-C8 91°; N5-C7-C8-C9 162°", "energy_above_the_lowest_kj_per_mol": 1.55}
{"conformer": "4", "shape": "C1-C2-C3-O4 -93°; C2-C3-N5-C6 -10°; C3-N5-C7-C8 96°; N5-C7-C8-C9 -65°", "energy_above_the_lowest_kj_per_mol": 2.69}
{"conformer": "5", "shape": "C1-C2-C3-O4 93°; C2-C3-N5-C6 9°; C3-N5-C7-C8 -95°; N5-C7-C8-C9 70°", "energy_above_the_lowest_kj_per_mol": 2.75}

COCOc1cnc(C#N)c(CO)c1C#N:

{"conformer": "1", "shape": "C1-O2-C3-O4 68°; O2-C3-O4-C5 69°; C3-O4-C5-C6 -5°; C8-C11-C12-O13 -99°; C11-C12-O13-H25 -175°", "energy_above_the_lowest_kj_per_mol": 0.00}
{"conformer": "2", "shape": "C1-O2-C3-O4 68°; O2-C3-O4-C5 70°; C3-O4-C5-C6 -7°; C8-C11-C12-O13 94°; C11-C12-O13-H25 180°", "energy_above_the_lowest_kj_per_mol": 0.23}
{"conformer": "3", "shape": "C1-O2-C3-O4 68°; O2-C3-O4-C5 -178°; C3-O4-C5-C6 -7°; C8-C11-C12-O13 92°; C11-C12-O13-H25 180°", "energy_above_the_lowest_kj_per_mol": 10.71}

C[Si](C)(C)COC(=S)CCl:

{"conformer": "1", "shape": "C1-Si2-C5-O6 58°; Si2-C5-O6-C7 98°; C5-O6-C7-S8 6°; O6-C7-C9-Cl10 70°", "energy_above_the_lowest_kj_per_mol": 0.00}
{"conformer": "2", "shape": "C1-Si2-C5-O6 62°; Si2-C5-O6-C7 179°; C5-O6-C7-S8 3°; O6-C7-C9-Cl10 62°", "energy_above_the_lowest_kj_per_mol": 1.16}
{"conformer": "3", "shape": "C1-Si2-C5-O6 59°; Si2-C5-O6-C7 101°; C5-O6-C7-S8 -3°; O6-C7-C9-Cl10 -66°", "energy_above_the_lowest_kj_per_mol": 4.09}
{"conformer": "4", "shape": "C1-Si2-C5-O6 61°; Si2-C5-O6-C7 175°; C5-O6-C7-S8 172°; O6-C7-C9-Cl10 -74°", "energy_above_the_lowest_kj_per_mol": 30.02}

CC(=O)O[C@@H]1CC[C@@H](c2ccccc2)C1=O:

{"conformer": "1", "shape": "C1-C2-O4-C5 177°; C2-O4-C5-C6 72°; C7-C8-C9-C10 -180°", "energy_above_the_lowest_kj_per_mol": 0.00}
{"conformer": "2", "shape": "C1-C2-O4-C5 -172°; C2-O4-C5-C6 -149°; C7-C8-C9-C10 -107°", "energy_above_the_lowest_kj_per_mol": 2.51}
{"conformer": "3", "shape": "C1-C2-O4-C5 -178°; C2-O4-C5-C6 -87°; C7-C8-C9-C10 66°", "energy_above_the_lowest_kj_per_mol": 3.32}
{"conformer": "4", "shape": "C1-C2-O4-C5 -178°; C2-O4-C5-C6 -88°; C7-C8-C9-C10 178°", "energy_above_the_lowest_kj_per_mol": 3.77}
{"conformer": "5", "shape": "C1-C2-O4-C5 178°; C2-O4-C5-C6 68°; C7-C8-C9-C10 8°", "energy_above_the_lowest_kj_per_mol": 4.73}

C=C[C@@H]1CCN(C(=O)O)C1:

{"conformer": "1", "shape": "C1-C2-C3-C4 -122°; C5-N6-C7-O8 3°; N6-C7-O9-H19 180°", "energy_above_the_lowest_kj_per_mol": 0.00}
{"conformer": "2", "shape": "C1-C2-C3-C4 -121°; C5-N6-C7-O8 180°; N6-C7-O9-H19 -180°", "energy_above_the_lowest_kj_per_mol": 0.15}
{"conformer": "3", "shape": "C1-C2-C3-C4 108°; C5-N6-C7-O8 -170°; N6-C7-O9-H19 179°", "energy_above_the_lowest_kj_per_mol": 2.21}
{"conformer": "4", "shape": "C1-C2-C3-C4 -6°; C5-N6-C7-O8 3°; N6-C7-O9-H19 -180°", "energy_above_the_lowest_kj_per_mol": 3.43}
{"conformer": "5", "shape": "C1-C2-C3-C4 126°; C5-N6-C7-O8 3°; N6-C7-O9-H19 -180°", "energy_above_the_lowest_kj_per_mol": 3.79}

C=C(C)C=C=CS:

{"conformer": "1", "shape": "C1-C2-C4-C5 -180°; C5-C6-S7-H15 0°", "energy_above_the_lowest_kj_per_mol": 0.00}
{"conformer": "2", "shape": "C1-C2-C4-C5 180°; C5-C6-S7-H15 151°", "energy_above_the_lowest_kj_per_mol": 2.20}
{"conformer": "3", "shape": "C1-C2-C4-C5 -4°; C5-C6-S7-H15 -1°", "energy_above_the_lowest_kj_per_mol": 12.65}

15
C=C(C)C=C=CS conformer 1, 0.00 kJ/mol
C 1.4514 -1.2482 1.5664
C 0.5566 -0.7443 0.7060
C -0.1313 -1.5813 -0.3282
C 0.2244 0.6827 0.7584
C -0.6466 1.2662 -0.0369
C -1.4882 1.8483 -0.8466
S -1.0879 2.5654 -2.4119
H 1.9337 -0.6198 2.3024
H 1.7168 -2.2955 1.5491
H 0.0611 -1.1913 -1.3283
H -1.2118 -1.5608 -0.1827
H 0.2096 -2.6126 -0.2816
H 0.7347 1.2815 1.5061
H -2.5394 1.9337 -0.6021
H 0.2169 2.2760 -2.3703

15
C=C(C)C=C=CS conformer 2, 2.20 kJ/mol
C 0.5946 -2.5235 -0.1175
C 0.3379 -1.2311 0.1260
C 0.9092 -0.5010 1.3023
C -0.5301 -0.4798 -0.7858
C -0.8389 0.7884 -0.6273
C -1.1100 2.0545 -0.4560
S -0.0306 3.3282 -1.0460
H 0.1689 -3.0256 -0.9753
H 1.2347 -3.0993 0.5351
H 1.4966 0.3571 0.9737
H 0.1126 -0.1157 1.9394
H 1.5454 -1.1558 1.8927
H -0.9349 -1.0133 -1.6394
H -1.9706 2.3721 0.1178
H -0.9847 4.2446 -1.2397

15
C=C(C)C=C=CS conformer 3, 12.65 kJ/mol
C 1.3822 0.4757 -0.8263
C 0.7863 0.5161 0.3704
C 1.4876 1.0089 1.6018
C -0.6082 0.0725 0.5775
C -1.4306 -0.3246 -0.3676
C -2.2202 -0.7467 -1.3165
S -2.3600 -2.4193 -1.8715
H 0.8595 0.1137 -1.7014
H 2.4041 0.8046 -0.9467
H 1.5075 0.2341 2.3697
H 2.5108 1.3020 1.3807
H 0.9647 1.8677 2.0252
H -0.9739 0.0841 1.5999
H -2.8753 -0.0690 -1.8490
H -1.4346 -2.9199 -1.0462